Reaction enthalpies from bond strengths (computed, isolated molecules, 298.15 K, bond dissociation enthalpies in kJ/mol, machine-learned potential, ±2 kJ/mol)

CC(=O)c1ccc(C(N)=O)s1 + hydrogen chloride, Cl -> acetyl chloride, CC(=O)Cl + 2-carbamoylthiophene, NC(=O)c1cccs1: ΔH 20 kJ/mol
  broken: C-C in CC(=O)c1ccc(C(N)=O)s1 433, Cl-H in hydrogen chloride, Cl 431
  formed: C-Cl in acetyl chloride, CC(=O)Cl 352, C-H in 2-carbamoylthiophene, NC(=O)c1cccs1 492

CC(=O)c1ccc(N)s1 + hydrogen chloride, Cl -> acetyl chloride, CC(=O)Cl + 2-aminothiophene, Nc1cccs1: ΔH 31 kJ/mol
  broken: C-C in CC(=O)c1ccc(N)s1 444, Cl-H in hydrogen chloride, Cl 431
  formed: C-Cl in acetyl chloride, CC(=O)Cl 352, C-H in 2-aminothiophene, Nc1cccs1 492

CC(C)(C)c1ccc(C#N)s1 + ammonia, N -> N#CN + 2-tert-butylthiophene, CC(C)(C)c1cccs1: ΔH 45 kJ/mol
  broken: C-C in CC(C)(C)c1ccc(C#N)s1 576, N-H in ammonia, N 449
  formed: C-N in N#CN 489, C-H in 2-tert-butylthiophene, CC(C)(C)c1cccs1 491

CC(C)(C)c1ccc(C(=O)O)s1 + hydrogen, [H][H] -> 2-tert-butylthiophene, CC(C)(C)c1cccs1 + formic acid, O=CO: ΔH -1 kJ/mol
  broken: C-C in CC(C)(C)c1ccc(C(=O)O)s1 467, H-H in hydrogen, [H][H] 435
  formed: C-H in 2-tert-butylthiophene, CC(C)(C)c1cccs1 491, C-H in formic acid, O=CO 412